**Tautomeric equilibria, computed (gas phase, 298.15 K, machine-learned potential, ±3 kJ/mol)**

| tautomer A | tautomer B | ΔH (A to B) (kJ/mol) | ΔG (A to B) (kJ/mol) |
| --- | --- | --- | --- |
| COP(=O)(OC)Oc1ccc(NC(C)=O)o1 | COP(=O)(OC)OC1=CCC(=NC(C)=O)O1 | 33.3 | 35.8 |
| COP(=O)(OC)Oc1ccc(NC(C)=O)o1 | C=C(O)Nc1ccc(OP(=O)(OC)OC)o1 | 109.2 | 112.8 |
| COP(=O)(OC)Oc1ccc(NC(C)=O)o1 | C=C(O)N=C1CC=C(OP(=O)(OC)OC)O1 | 106.5 | 110.9 |
| COP(=O)(OC)Oc1ccc(NC(C)=O)o1 | COP(=O)(OC)Oc1ccc(N=C(C)O)o1 | 29.5 | 34.7 |